Calculated bond strengths (gas phase, 298.15 K, machine-learned potential, ±0.02 eV)

CC(C=O)CF:

{"bond": "C-F", "radicals_formed": "[CH2]C(C)C=O + fluorine atom, [F]", "bond_dissociation_enthalpy_ev": 4.874}
{"bond": "C-H", "radicals_formed": "[CH2]C(C=O)CF + hydrogen atom, [H]", "bond_dissociation_enthalpy_ev": 4.434}
{"bond": "C-H", "radicals_formed": "CC([CH]F)C=O + hydrogen atom, [H]", "bond_dissociation_enthalpy_ev": 4.317}
{"bond": "C-H", "radicals_formed": "CC([C]=O)CF + hydrogen atom, [H]", "bond_dissociation_enthalpy_ev": 3.890}
{"bond": "C-H", "radicals_formed": "C[C](C=O)CF + hydrogen atom, [H]", "bond_dissociation_enthalpy_ev": 3.844}
{"bond": "C-C", "radicals_formed": "C[CH]CF + formyl radical, [CH]=O", "bond_dissociation_enthalpy_ev": 3.547}
{"bond": "C-C", "radicals_formed": "methyl radical, [CH3] + O=C[CH]CF", "bond_dissociation_enthalpy_ev": 3.544}
{"bond": "C-C", "radicals_formed": "C[CH]C=O + [CH2]F", "bond_dissociation_enthalpy_ev": 3.484}

CC(C=O)P(C)C:

{"bond": "C-H", "radicals_formed": "[CH2]C(C=O)P(C)C + hydrogen atom, [H]", "bond_dissociation_enthalpy_ev": 4.312}
{"bond": "C-H", "radicals_formed": "[CH2]P(C)C(C)C=O + hydrogen atom, [H]", "bond_dissociation_enthalpy_ev": 4.167}
{"bond": "C-H", "radicals_formed": "CC([C]=O)P(C)C + hydrogen atom, [H]", "bond_dissociation_enthalpy_ev": 3.838}
{"bond": "C-H", "radicals_formed": "C[C](C=O)P(C)C + hydrogen atom, [H]", "bond_dissociation_enthalpy_ev": 3.721}
{"bond": "C-C", "radicals_formed": "C[CH]P(C)C + formyl radical, [CH]=O", "bond_dissociation_enthalpy_ev": 3.427}
{"bond": "C-C", "radicals_formed": "methyl radical, [CH3] + CP(C)[CH]C=O", "bond_dissociation_enthalpy_ev": 3.299}
{"bond": "C-P", "radicals_formed": "C[P]C(C)C=O + methyl radical, [CH3]", "bond_dissociation_enthalpy_ev": 3.199}
{"bond": "C-P", "radicals_formed": "C[CH]C=O + C[P]C", "bond_dissociation_enthalpy_ev": 2.696}

CC(C=O)[N+](=O)[O-]:

{"bond": "C-H", "radicals_formed": "[CH2]C(C=O)[N+](=O)[O-] + hydrogen atom, [H]", "bond_dissociation_enthalpy_ev": 4.455}
{"bond": "C-H", "radicals_formed": "CC([C]=O)[N+](=O)[O-] + hydrogen atom, [H]", "bond_dissociation_enthalpy_ev": 3.926}
{"bond": "C-H", "radicals_formed": "C[C](C=O)[N+](=O)[O-] + hydrogen atom, [H]", "bond_dissociation_enthalpy_ev": 3.841}
{"bond": "C-C", "radicals_formed": "methyl radical, [CH3] + O=C[CH][N+](=O)[O-]", "bond_dissociation_enthalpy_ev": 3.718}
{"bond": "C-C", "radicals_formed": "C[CH][N+](=O)[O-] + formyl radical, [CH]=O", "bond_dissociation_enthalpy_ev": 3.277}
{"bond": "C-N", "radicals_formed": "C[CH]C=O + O=[N+][O-]", "bond_dissociation_enthalpy_ev": 2.081}

CC(C=O)c1ccc(Cl)cc1:

{"bond": "C-H", "radicals_formed": "CC(C=O)c1c[c]c(Cl)cc1 + hydrogen atom, [H]", "bond_dissociation_enthalpy_ev": 4.965}
{"bond": "C-H", "radicals_formed": "CC(C=O)c1[c]cc(Cl)cc1 + hydrogen atom, [H]", "bond_dissociation_enthalpy_ev": 4.897}
{"bond": "C-H", "radicals_formed": "[CH2]C(C=O)c1ccc(Cl)cc1 + hydrogen atom, [H]", "bond_dissociation_enthalpy_ev": 4.428}
{"bond": "C-Cl", "radicals_formed": "CC(C=O)c1cc[c]cc1 + chlorine atom, [Cl]", "bond_dissociation_enthalpy_ev": 4.205}
{"bond": "C-C", "radicals_formed": "C[CH]C=O + Clc1cc[c]cc1", "bond_dissociation_enthalpy_ev": 4.003}
{"bond": "C-H", "radicals_formed": "CC([C]=O)c1ccc(Cl)cc1 + hydrogen atom, [H]", "bond_dissociation_enthalpy_ev": 3.906}
{"bond": "C-H", "radicals_formed": "C[C](C=O)c1ccc(Cl)cc1 + hydrogen atom, [H]", "bond_dissociation_enthalpy_ev": 3.529}
{"bond": "C-C", "radicals_formed": "methyl radical, [CH3] + O=C[CH]c1ccc(Cl)cc1", "bond_dissociation_enthalpy_ev": 3.119}
{"bond": "C-C", "radicals_formed": "C[CH]c1ccc(Cl)cc1 + formyl radical, [CH]=O", "bond_dissociation_enthalpy_ev": 3.038}

CC(C=O)c1ccc(F)cc1:

{"bond": "C-F", "radicals_formed": "CC(C=O)c1cc[c]cc1 + fluorine atom, [F]", "bond_dissociation_enthalpy_ev": 5.487}
{"bond": "C-H", "radicals_formed": "CC(C=O)c1c[c]c(F)cc1 + hydrogen atom, [H]", "bond_dissociation_enthalpy_ev": 4.998}
{"bond": "C-H", "radicals_formed": "CC(C=O)c1[c]cc(F)cc1 + hydrogen atom, [H]", "bond_dissociation_enthalpy_ev": 4.901}
{"bond": "C-H", "radicals_formed": "[CH2]C(C=O)c1ccc(F)cc1 + hydrogen atom, [H]", "bond_dissociation_enthalpy_ev": 4.426}
{"bond": "C-C", "radicals_formed": "C[CH]C=O + Fc1cc[c]cc1", "bond_dissociation_enthalpy_ev": 4.009}
{"bond": "C-H", "radicals_formed": "CC([C]=O)c1ccc(F)cc1 + hydrogen atom, [H]", "bond_dissociation_enthalpy_ev": 3.905}
{"bond": "C-H", "radicals_formed": "C[C](C=O)c1ccc(F)cc1 + hydrogen atom, [H]", "bond_dissociation_enthalpy_ev": 3.524}
{"bond": "C-C", "radicals_formed": "methyl radical, [CH3] + O=C[CH]c1ccc(F)cc1", "bond_dissociation_enthalpy_ev": 3.117}
{"bond": "C-C", "radicals_formed": "C[CH]c1ccc(F)cc1 + formyl radical, [CH]=O", "bond_dissociation_enthalpy_ev": 3.061}

CC(C=O)c1ccc(N)cc1:

{"bond": "C-H", "radicals_formed": "CC(C=O)c1c[c]c(N)cc1 + hydrogen atom, [H]", "bond_dissociation_enthalpy_ev": 4.910}
{"bond": "C-H", "radicals_formed": "CC(C=O)c1[c]cc(N)cc1 + hydrogen atom, [H]", "bond_dissociation_enthalpy_ev": 4.880}
{"bond": "C-N", "radicals_formed": "CC(C=O)c1cc[c]cc1 + amino radical, [NH2]", "bond_dissociation_enthalpy_ev": 4.530}
{"bond": "C-H", "radicals_formed": "[CH2]C(C=O)c1ccc(N)cc1 + hydrogen atom, [H]", "bond_dissociation_enthalpy_ev": 4.421}
{"bond": "C-C", "radicals_formed": "C[CH]C=O + Nc1cc[c]cc1", "bond_dissociation_enthalpy_ev": 4.032}
{"bond": "N-H", "radicals_formed": "CC(C=O)c1ccc([NH])cc1 + hydrogen atom, [H]", "bond_dissociation_enthalpy_ev": 3.946}
{"bond": "C-H", "radicals_formed": "CC([C]=O)c1ccc(N)cc1 + hydrogen atom, [H]", "bond_dissociation_enthalpy_ev": 3.899}
{"bond": "C-H", "radicals_formed": "C[C](C=O)c1ccc(N)cc1 + hydrogen atom, [H]", "bond_dissociation_enthalpy_ev": 3.446}
{"bond": "C-C", "radicals_formed": "C[CH]c1ccc(N)cc1 + formyl radical, [CH]=O", "bond_dissociation_enthalpy_ev": 3.056}
{"bond": "C-C", "radicals_formed": "methyl radical, [CH3] + Nc1ccc([CH]C=O)cc1", "bond_dissociation_enthalpy_ev": 3.023}

CC(C=O)c1ccncc1:

{"bond": "C-H", "radicals_formed": "CC(C=O)c1[c]cncc1 + hydrogen atom, [H]", "bond_dissociation_enthalpy_ev": 4.911}
{"bond": "C-H", "radicals_formed": "CC(C=O)c1c[c]ncc1 + hydrogen atom, [H]", "bond_dissociation_enthalpy_ev": 4.654}
{"bond": "C-H", "radicals_formed": "[CH2]C(C=O)c1ccncc1 + hydrogen atom, [H]", "bond_dissociation_enthalpy_ev": 4.432}
{"bond": "C-C", "radicals_formed": "C[CH]C=O + [c]1ccncc1", "bond_dissociation_enthalpy_ev": 3.950}
{"bond": "C-H", "radicals_formed": "CC([C]=O)c1ccncc1 + hydrogen atom, [H]", "bond_dissociation_enthalpy_ev": 3.909}
{"bond": "C-H", "radicals_formed": "C[C](C=O)c1ccncc1 + hydrogen atom, [H]", "bond_dissociation_enthalpy_ev": 3.590}
{"bond": "C-C", "radicals_formed": "methyl radical, [CH3] + O=C[CH]c1ccncc1", "bond_dissociation_enthalpy_ev": 3.207}
{"bond": "C-C", "radicals_formed": "C[CH]c1ccncc1 + formyl radical, [CH]=O", "bond_dissociation_enthalpy_ev": 3.056}

CC(N)C=O:

{"bond": "C-H", "radicals_formed": "[CH2]C(N)C=O + hydrogen atom, [H]", "bond_dissociation_enthalpy_ev": 4.433}
{"bond": "N-H", "radicals_formed": "CC([NH])C=O + hydrogen atom, [H]", "bond_dissociation_enthalpy_ev": 4.388}
{"bond": "C-H", "radicals_formed": "CC(N)[C]=O + hydrogen atom, [H]", "bond_dissociation_enthalpy_ev": 3.847}
{"bond": "C-C", "radicals_formed": "C[CH]N + formyl radical, [CH]=O", "bond_dissociation_enthalpy_ev": 3.322}
{"bond": "C-N", "radicals_formed": "C[CH]C=O + amino radical, [NH2]", "bond_dissociation_enthalpy_ev": 3.318}
{"bond": "C-H", "radicals_formed": "C[C](N)C=O + hydrogen atom, [H]", "bond_dissociation_enthalpy_ev": 3.143}
{"bond": "C-C", "radicals_formed": "methyl radical, [CH3] + N[CH]C=O", "bond_dissociation_enthalpy_ev": 2.835}